# Electron affinities of radicals (computed, isolated molecules, 298.15 K, from a machine-learned potential, ±1.8 kJ/mol)

radical	anion	electron affinity (kJ/mol)
[CH2]S(=O)C=CC	[CH2-]S(=O)C=CC	176